One bond to hydrogen stretched or pressed, calculated positions (Å) and forces (eV/Å, ±0.009). Atoms in the order of the SMILES, hydrogens last

| molecule | bond | relaxed length (Å) | length (Å) | force on H, away from its neighbour (eV/Å) | energy above the relaxed shape (eV) |
| --- | --- | --- | --- | --- | --- |
| FC(F)(F)c1ccc([C@H]2CC[C@H](Br)CC2)cc1 | C9–H20 | 1.095 | 1.314 | -3.719 | 0.501 |
| N#CCN([SiH3])C(=O)O | C3–H9 | 1.088 | 1.196 | -2.684 | 0.162 |

## FC(F)(F)c1ccc([C@H]2CC[C@H](Br)CC2)cc1

31
positions, forces
F 0.152 -5.635 0.245 0.009 0.014 -0.013
C 0.593 -4.831 -0.729 -0.006 -0.025 -0.020
F -0.028 -5.214 -1.856 0.012 0.013 0.022
F 1.895 -5.088 -0.901 -0.016 0.003 0.006
C 0.342 -3.386 -0.422 0.027 -0.033 -0.004
C -0.760 -3.022 0.341 -0.023 0.030 0.016
C -1.010 -1.677 0.588 -0.007 -0.091 0.000
C -0.173 -0.684 0.082 -0.216 0.037 0.150
C -0.456 0.769 0.362 -2.494 0.154 1.735
C 0.680 1.435 1.145 -0.257 0.015 0.141
C 0.351 2.892 1.465 0.016 0.003 -0.008
C 0.058 3.651 0.185 0.001 0.012 0.013
Br -0.390 5.508 0.609 0.002 -0.013 -0.010
C -1.069 3.018 -0.607 -0.003 -0.008 0.017
C -0.735 1.560 -0.919 -0.234 0.006 0.177
C 0.929 -1.071 -0.683 0.035 0.048 -0.036
C 1.188 -2.411 -0.937 0.002 0.021 -0.010
H -1.414 -3.781 0.744 0.004 0.001 -0.003
H -1.866 -1.395 1.186 0.020 0.009 -0.014
H -1.537 0.825 1.107 3.061 -0.133 -2.108
H 0.869 0.885 2.068 0.004 -0.001 -0.003
H 1.599 1.388 0.554 -0.004 -0.024 -0.047
H 1.174 3.364 2.001 0.012 0.003 -0.003
H -0.528 2.940 2.112 -0.002 -0.015 -0.001
H 0.957 3.729 -0.425 0.007 0.000 -0.009
H -1.986 3.068 -0.014 0.012 -0.012 -0.015
H -1.244 3.578 -1.524 0.003 0.016 -0.020
H -1.558 1.101 -1.469 0.017 0.003 0.004
H 0.144 1.515 -1.567 0.042 -0.028 0.018
H 1.597 -0.322 -1.088 -0.009 -0.013 0.010
H 2.047 -2.697 -1.527 -0.015 0.007 0.016

## N#CCN([SiH3])C(=O)O

14
positions, forces
N -0.664 -0.469 3.153 0.004 -0.003 -0.010
C -0.941 -0.186 2.067 -0.032 0.085 -0.041
C -1.284 0.139 0.674 -0.959 2.199 -0.058
N -0.125 0.094 -0.202 -0.052 0.115 0.042
Si 0.501 -1.407 -0.876 -0.001 -0.006 0.010
C 0.525 1.288 -0.370 -0.010 -0.045 0.005
O 0.204 2.351 0.095 0.014 0.059 0.000
O 1.607 1.108 -1.161 0.010 -0.018 -0.011
H -1.751 1.240 0.643 1.061 -2.464 0.078
H -2.033 -0.571 0.332 -0.029 0.062 -0.008
H -0.488 -2.408 -0.442 -0.005 -0.002 0.000
H 1.827 -1.722 -0.329 -0.007 0.004 -0.001
H 0.548 -1.328 -2.341 0.000 -0.001 -0.002
H 2.031 1.968 -1.245 0.008 0.016 -0.004